Computed bond lengths and angles of Cc1ccc([C@@H]2C[C@@H]2/C=C\OC(F)(F)F)cc1 (isolated molecules, atoms numbered as in the SMILES, hydrogens last):

{"bond": "C1-C2", "length_angstrom": 1.503}
{"bond": "C2:C3", "length_angstrom": 1.391}
{"bond": "C3:C4", "length_angstrom": 1.394}
{"bond": "C4:C5", "length_angstrom": 1.391}
{"bond": "C5-C6", "length_angstrom": 1.490}
{"bond": "C6-C7", "length_angstrom": 1.495}
{"bond": "C7-C8", "length_angstrom": 1.512}
{"bond": "C8-C9", "length_angstrom": 1.469}
{"bond": "C9=C10", "length_angstrom": 1.327}
{"bond": "C10-O11", "length_angstrom": 1.395}
{"bond": "O11-C12", "length_angstrom": 1.343}
{"bond": "C12-F13", "length_angstrom": 1.337}
{"bond": "C12-F14", "length_angstrom": 1.319}
{"bond": "C12-F15", "length_angstrom": 1.335}
{"bond": "C5:C16", "length_angstrom": 1.398}
{"bond": "C16:C17", "length_angstrom": 1.387}
{"bond": "C17:C2", "length_angstrom": 1.398}
{"bond": "C8-C6", "length_angstrom": 1.521}
{"bond": "C1-H18", "length_angstrom": 1.088}
{"bond": "C1-H19", "length_angstrom": 1.090}
{"bond": "C1-H20", "length_angstrom": 1.089}
{"bond": "C3-H21", "length_angstrom": 1.082}
{"bond": "C4-H22", "length_angstrom": 1.082}
{"bond": "C6-H23", "length_angstrom": 1.083}
{"bond": "C7-H24", "length_angstrom": 1.081}
{"bond": "C7-H25", "length_angstrom": 1.079}
{"bond": "C8-H26", "length_angstrom": 1.079}
{"bond": "C9-H27", "length_angstrom": 1.082}
{"bond": "C10-H28", "length_angstrom": 1.078}
{"bond": "C16-H29", "length_angstrom": 1.082}
{"bond": "C17-H30", "length_angstrom": 1.083}

{"angle": "C1-C2-C3", "value_degrees": 121.4}
{"angle": "C1-C2-C17", "value_degrees": 120.6}
{"angle": "C3-C2-C17", "value_degrees": 118.0}
{"angle": "C2-C3-C4", "value_degrees": 121.1}
{"angle": "C3-C4-C5", "value_degrees": 120.8}
{"angle": "C4-C5-C6", "value_degrees": 122.0}
{"angle": "C4-C5-C16", "value_degrees": 118.2}
{"angle": "C6-C5-C16", "value_degrees": 119.8}
{"angle": "C5-C6-C7", "value_degrees": 121.4}
{"angle": "C5-C6-C8", "value_degrees": 120.5}
{"angle": "C7-C6-C8", "value_degrees": 60.2}
{"angle": "C6-C7-C8", "value_degrees": 60.8}
{"angle": "C7-C8-C9", "value_degrees": 118.9}
{"angle": "C7-C8-C6", "value_degrees": 59.1}